**Computed tautomers (isolated molecules, 298.15 K, machine-learned potential, ±0.4 kcal/mol)**

| tautomer A | tautomer B | ΔH (A to B) (kcal/mol) | ΔG (A to B) (kcal/mol) | B at equilibrium (%) |
| --- | --- | --- | --- | --- |
| CC=CC(=O)CC1CC1 | C=CC=C(O)CC1CC1 | 9.2 | 10.0 | <1 |
| CC=CC(=O)CC1CC1 | CC=CC(O)=CC1CC1 | 7.0 | 7.5 | <1 |
| CC=CC(=O)CC1CC1 | C=CCC(=O)CC1CC1 | 4.1 | 4.0 | <1 |
| CC=CC(=O)CC1CC1 | C=CCC(O)=CC1CC1 | 12.6 | 13.0 | <1 |
| CC=CC(=O)CC=O | C=CC=C(O)C=CO | 11.6 | 12.7 | <1 |
| CC=CC(=O)CC=O | C=CC=C(O)CC=O | 8.6 | 9.2 | <1 |
| CC=CC(=O)CC=O | CC=CC(O)=CC=O | -5.2 | -3.8 | >99 |
| CC=CC(=O)CC=O | C=CCC(=O)C=CO | 0.4 | 1.4 | 8 |
| CC=CC(=O)CCN | C=CCC(O)=CCN | 11.4 | 11.9 | <1 |
| CC=CC(=O)CCN | CC=CC(O)=CCN | 5.9 | 6.5 | <1 |
| CC=CC(=O)CCN | C=CC=C(O)CCN | 7.2 | 8.1 | <1 |
| CC=CC(=O)CCN | C=CCC(=O)CCN | 4.4 | 4.3 | <1 |
| CC=CC(=O)CCc1ccccc1 | C=CCC(O)=CCc1ccccc1 | 14.2 | 14.2 | <1 |
| CC=CC(=O)CCc1ccccc1 | C=CC=C(O)CCc1ccccc1 | 10.2 | 10.5 | <1 |
| CC=CC(=O)CCc1ccccc1 | C=CCC(=O)CCc1ccccc1 | 3.7 | 3.7 | <1 |
| CC=CC(=O)CCc1ccccc1 | CC=CC(O)=CCc1ccccc1 | 8.9 | 8.9 | <1 |
| CC=CC(=O)CF | C=CC=C(O)CF | 8.6 | 9.5 | <1 |
| CC=CC(=O)CF | CC=CC(O)=CF | 7.7 | 8.6 | <1 |
| CC=CC(=O)CF | C=CCC(=O)CF | 4.1 | 4.1 | <1 |
| CC=CC(=O)CF | C=CCC(O)=CF | 13.2 | 14.0 | <1 |
| CC=CC(=O)COC | CC=CC(O)=COC | 5.0 | 5.2 | <1 |
| CC=CC(=O)COC | C=CCC(O)=COC | 11.0 | 11.2 | <1 |
| CC=CC(=O)COC | C=CC=C(O)COC | 7.0 | 7.9 | <1 |
| CC=CC(=O)COC | C=CCC(=O)COC | 3.8 | 3.5 | <1 |
| CC=CC(=O)CS | CC=CC(O)C=S | 15.4 | 15.9 | <1 |
| CC=CC(=O)CS | C=CCC(O)C=S | 16.7 | 17.5 | <1 |
| CC=CC(=O)CS | C=CCC(=O)CS | 4.2 | 4.3 | <1 |
| CC=CC(=O)CS | C=CCC(O)=CS | 9.7 | 10.4 | <1 |
| CCC(=O)C=CCC(C)C | CC=C(O)CC=CC(C)C | 11.8 | 11.8 | <1 |
| CCC(=O)C=CCC(C)C | CCC(O)=CC=CC(C)C | 8.4 | 8.4 | <1 |
| CCC(=O)C=CCC(C)C | CCC(=O)CC=CC(C)C | 2.0 | 1.8 | 5 |
| CCC(=O)C=CCC(C)C | CC=C(O)C=CCC(C)C | 9.3 | 9.1 | <1 |
| CCC(=O)C=CCC(F)(F)F | CCC(O)=CC=CC(F)(F)F | 9.0 | 9.1 | <1 |
| CCC(=O)C=CCC(F)(F)F | CC=C(O)CC=CC(F)(F)F | 14.0 | 13.7 | <1 |
| CCC(=O)C=CCC(F)(F)F | CCC(=O)CC=CC(F)(F)F | 3.5 | 3.2 | <1 |
| CCC(=O)C=CCC(F)(F)F | CC=C(O)C=CCC(F)(F)F | 8.1 | 7.8 | <1 |
| CCC(=O)C=CCC(N)=O | CCC(=O)CC=CC(=N)O | 13.5 | 12.8 | <1 |
| CCC(=O)C=CCC(N)=O | CCC(=O)CC=CC(N)=O | 2.5 | 2.7 | 1 |
| CCC(=O)C=CCC(N)=O | CC=C(O)C=CC=C(N)O | 27.9 | 26.7 | <1 |
| CCC(=O)C=CCC(N)=O | CCC(O)=CC=CC(=N)O | 17.9 | 17.8 | <1 |
| CCC(=O)C=CCC1CC1 | CCC(O)=CC=CC1CC1 | 8.7 | 9.0 | <1 |
| CCC(=O)C=CCC1CC1 | CCC(=O)CC=CC1CC1 | 1.4 | 1.5 | 8 |
| CCC(=O)C=CCC1CC1 | CC=C(O)C=CCC1CC1 | 9.5 | 9.3 | <1 |
| CCC(=O)C=CCC1CC1 | CC=C(O)CC=CC1CC1 | 11.7 | 11.8 | <1 |
| CCC(=O)C=CCCc1ccccc1 | CC=C(O)CC=CCc1ccccc1 | 12.0 | 11.8 | <1 |
| CCC(=O)C=CCCc1ccccc1 | CCC(=O)CC=CCc1ccccc1 | 1.8 | 2.3 | 2 |
| CCC(=O)C=CCCc1ccccc1 | CCC(O)=CC=CCc1ccccc1 | 7.9 | 7.8 | <1 |
| CCC(=O)C=CCCc1ccccc1 | CC=C(O)C=CCCc1ccccc1 | 9.4 | 9.1 | <1 |